# Geometry (computed, isolated molecules, Å, at the energy minimum)

## CC(C)COC(=O)CO, C6H12O3

Rotational constants (GHz): 3.747, 0.763, 0.715

21
CC(C)COC(=O)CO C6H12O3
H 1.2360 -1.0383 -0.7918
H -0.9275 1.7417 -3.3692
H 0.9666 -2.5315 1.8296
O -0.7836 2.6416 -3.0528
C -0.2067 -1.0186 0.8183
H 0.2961 -0.2254 2.7637
C -0.1070 2.5193 -1.8336
H 0.8654 3.0145 -1.8751
C 0.9887 -0.4424 0.0841
C -0.5376 -0.2006 2.0589
H -0.7370 0.8399 1.8094
H 1.8523 -0.3809 0.7442
H -0.6782 2.9791 -1.0241
O 0.7554 0.9192 -0.3345
O -0.2603 0.1660 -2.2017
C 0.0937 -2.4684 1.1767
C 0.1128 1.0672 -1.4901
H -1.4146 -0.6049 2.5628
H 0.2904 -3.0669 0.2876
H -0.7478 -2.9141 1.7046
H -1.0569 -0.9965 0.1330

## C#Cc1cnccc1Cc1ccccc1, C14H11N

Rotational constants (GHz): 1.176, 0.364, 0.308

26
C#Cc1cnccc1Cc1ccccc1 C14H11N
H 3.6017 2.5459 1.3458
C -0.1320 -0.2280 1.0024
C -0.8115 -2.0455 -0.6000
N 2.9858 2.3166 -0.6056
C -1.6687 -2.5725 -1.5600
H 0.3715 0.4697 -1.6488
H -1.4498 -3.5316 -2.0082
H -2.4397 0.8424 0.0610
C -3.0823 -0.6386 -1.3530
C 0.9439 0.6540 0.4143
C -2.2225 -0.1159 -0.3935
H 0.0736 -2.5954 -0.3064
C 1.8846 1.2627 1.2603
C -2.8066 -1.8693 -1.9394
H 1.7578 0.7425 4.9192
H -0.6848 0.3589 1.7395
H 0.3555 -1.0269 1.5657
C 2.0860 1.7343 -1.4012
C 2.8733 2.0748 0.6985
C 1.7940 0.8905 3.8684
H -3.9673 -0.0881 -1.6397
C 1.0646 0.9082 -0.9454
H -3.4756 -2.2788 -2.6825
C -1.0786 -0.8128 -0.0065
C 1.8417 1.0643 2.6744
H 2.1855 1.9385 -2.4594